Bonds broken and formed, calculated (isolated molecules, 298.15 K, bond dissociation enthalpies in kJ/mol, machine-learned potential, ±3 kJ/mol)

CC(=O)NC(Br)NC(=O)c1ccccc1 + chlorine (ClCl) → hydrogen chloride (Cl) + O=C(CCl)NC(Br)NC(=O)c1ccccc1
Broken: H-C in CC(=O)NC(Br)NC(=O)c1ccccc1 411, Cl-Cl in chlorine (ClCl) 242
Formed: H-Cl in hydrogen chloride (Cl) 431, C-Cl in O=C(CCl)NC(Br)NC(=O)c1ccccc1 330
ΔH = 653 - 761 = -108 kJ/mol